## Bond lengths and angles of C=Cc1nc2ccc(Cc3ccccc3)cc2[nH]1, calculated (gas phase, atoms numbered as in the SMILES, hydrogens last)

{"bond": "C1=C2", "length_angstrom": 1.336}
{"bond": "C2-C3", "length_angstrom": 1.452}
{"bond": "C3:N4", "length_angstrom": 1.313}
{"bond": "N4:C5", "length_angstrom": 1.384}
{"bond": "C5:C6", "length_angstrom": 1.395}
{"bond": "C6:C7", "length_angstrom": 1.385}
{"bond": "C7:C8", "length_angstrom": 1.409}
{"bond": "C8-C9", "length_angstrom": 1.514}
{"bond": "C9-C10", "length_angstrom": 1.506}
{"bond": "C10:C11", "length_angstrom": 1.392}
{"bond": "C11:C12", "length_angstrom": 1.393}
{"bond": "C12:C13", "length_angstrom": 1.389}
{"bond": "C13:C14", "length_angstrom": 1.393}
{"bond": "C14:C15", "length_angstrom": 1.388}
{"bond": "C8:C16", "length_angstrom": 1.390}
{"bond": "C16:C17", "length_angstrom": 1.390}
{"bond": "C17:N18", "length_angstrom": 1.376}
{"bond": "N18:C3", "length_angstrom": 1.374}
{"bond": "C17:C5", "length_angstrom": 1.405}
{"bond": "C15:C10", "length_angstrom": 1.397}
{"bond": "C1-H19", "length_angstrom": 1.082}
{"bond": "C1-H20", "length_angstrom": 1.079}
{"bond": "C2-H21", "length_angstrom": 1.081}
{"bond": "C6-H22", "length_angstrom": 1.080}
{"bond": "C7-H23", "length_angstrom": 1.082}
{"bond": "C9-H24", "length_angstrom": 1.091}
{"bond": "C9-H25", "length_angstrom": 1.093}
{"bond": "C11-H26", "length_angstrom": 1.083}
{"bond": "C12-H27", "length_angstrom": 1.081}
{"bond": "C13-H28", "length_angstrom": 1.081}
{"bond": "C14-H29", "length_angstrom": 1.081}
{"bond": "C15-H30", "length_angstrom": 1.083}
{"bond": "C16-H31", "length_angstrom": 1.082}
{"bond": "N18-H32", "length_angstrom": 1.002}

{"angle": "C1-C2-C3", "value_degrees": 125.3}
{"angle": "C2-C3-N4", "value_degrees": 123.5}
{"angle": "C2-C3-N18", "value_degrees": 123.7}
{"angle": "N4-C3-N18", "value_degrees": 112.7}
{"angle": "C3-N4-C5", "value_degrees": 105.0}
{"angle": "N4-C5-C6", "value_degrees": 130.1}
{"angle": "N4-C5-C17", "value_degrees": 110.4}
{"angle": "C6-C5-C17", "value_degrees": 119.5}
{"angle": "C5-C6-C7", "value_degrees": 117.8}
{"angle": "C6-C7-C8", "value_degrees": 122.3}
{"angle": "C7-C8-C9", "value_degrees": 119.5}
{"angle": "C7-C8-C16", "value_degrees": 120.2}
{"angle": "C9-C8-C16", "value_degrees": 120.3}
{"angle": "C8-C9-C10", "value_degrees": 113.5}